Enthalpies of homolysis (calculated, isolated molecules, 298.15 K, machine-learned potential, ±2 kJ/mol)

O=CC1CC(Cc2ccccc2)CCC1=O:

bond  radicals formed                                      enthalpy of homolysis (kJ/mol)
C-H   O=CC1CC(Cc2cc[c]cc2)CCC1=O + hydrogen atom, [H]      473
C-H   O=CC1CC(Cc2c[c]ccc2)CCC1=O + hydrogen atom, [H]      471
C-H   O=CC1CC(Cc2[c]cccc2)CCC1=O + hydrogen atom, [H]      471
C-C   [CH2]C1CCC(=O)C(C=O)C1 + phenyl radical, [c]1ccccc1  434
C-H   O=CC1[CH]C(Cc2ccccc2)CCC1=O + hydrogen atom, [H]     416
C-H   O=CC1CC(Cc2ccccc2)[CH]CC1=O + hydrogen atom, [H]     416
C-H   O=CC1C[C](Cc2ccccc2)CCC1=O + hydrogen atom, [H]      409
C-H   O=CC1CC(Cc2ccccc2)C[CH]C1=O + hydrogen atom, [H]     375
C-H   O=[C]C1CC(Cc2ccccc2)CCC1=O + hydrogen atom, [H]      374
C-H   O=CC1CC([CH]c2ccccc2)CCC1=O + hydrogen atom, [H]     372
C-H   O=C[C]1CC(Cc2ccccc2)CCC1=O + hydrogen atom, [H]      355
C-C   O=CC1C[CH]CCC1=O + benzyl radical, [CH2]c1ccccc1     326
C-C   formyl radical, [CH]=O + O=C1[CH]CC(Cc2ccccc2)CC1    308

O=CC1CC(F)CCC1=O:

bond  radicals formed                            enthalpy of homolysis (kJ/mol)
C-F   O=CC1C[CH]CCC1=O + fluorine atom, [F]      482
C-H   O=CC1[CH]C(F)CCC1=O + hydrogen atom, [H]   419
C-H   O=CC1CC(F)[CH]CC1=O + hydrogen atom, [H]   419
C-H   O=CC1C[C](F)CCC1=O + hydrogen atom, [H]    418
C-H   O=CC1CC(F)C[CH]C1=O + hydrogen atom, [H]   383
C-H   O=[C]C1CC(F)CCC1=O + hydrogen atom, [H]    381
C-H   O=C[C]1CC(F)CCC1=O + hydrogen atom, [H]    359
C-C   formyl radical, [CH]=O + O=C1[CH]CC(F)CC1  310

O=CC1CC(O)CCC1=O:

bond  radicals formed                            enthalpy of homolysis (kJ/mol)
O-H   [O]C1CCC(=O)C(C=O)C1 + hydrogen atom, [H]  450
C-H   O=CC1CC(O)[CH]CC1=O + hydrogen atom, [H]   420
C-H   O=CC1[CH]C(O)CCC1=O + hydrogen atom, [H]   416
C-O   O=CC1C[CH]CCC1=O + hydroxyl radical, [OH]  406
C-H   O=CC1C[C](O)CCC1=O + hydrogen atom, [H]    397
C-H   O=[C]C1CC(O)CCC1=O + hydrogen atom, [H]    381
C-H   O=CC1CC(O)C[CH]C1=O + hydrogen atom, [H]   376
C-H   O=C[C]1CC(O)CCC1=O + hydrogen atom, [H]    360
C-C   formyl radical, [CH]=O + O=C1[CH]CC(O)CC1  315

O=CC1CC(S)CCC1=O:

bond  radicals formed                            enthalpy of homolysis (kJ/mol)
C-H   O=CC1[CH]C(S)CCC1=O + hydrogen atom, [H]   410
C-H   O=CC1CC(S)[CH]CC1=O + hydrogen atom, [H]   409
C-H   O=CC1C[C](S)CCC1=O + hydrogen atom, [H]    391
C-H   O=CC1CC(S)C[CH]C1=O + hydrogen atom, [H]   381
C-H   O=[C]C1CC(S)CCC1=O + hydrogen atom, [H]    374
S-H   O=CC1CC([S])CCC1=O + hydrogen atom, [H]    366
C-H   O=C[C]1CC(S)CCC1=O + hydrogen atom, [H]    358
C-S   O=CC1C[CH]CCC1=O + sulfanyl radical, [SH]  311
C-C   formyl radical, [CH]=O + O=C1[CH]CC(S)CC1  307